Geometry of CC[N@]1C[C@H]1S, C4H9NS, calculated (gas phase, Å, at the energy minimum):

15
CC[N@]1C[C@H]1S
C -0.094 -1.896 0.476
C 0.276 -0.932 -0.633
N -0.509 0.293 -0.512
C 0.100 1.478 -1.102
C 0.087 1.285 0.368
S -0.973 2.311 1.361
H 0.471 -2.823 0.387
H 0.122 -1.461 1.451
H -1.157 -2.128 0.435
H 0.053 -1.366 -1.608
H 1.353 -0.716 -0.608
H 1.053 1.362 -1.603
H -0.591 2.177 -1.550
H 1.030 1.016 0.829
H -1.221 1.400 2.309

Rotational constants (GHz): 5.369, 1.732, 1.401